Computed proton affinities of C#CCC(O)=CCOC (gas phase, 298.15 K, machine-learned potential, ±2 kJ/mol)

ion formed: atom; proton affinity (kJ/mol)
C#CCC(O)=CC[OH+]C: O; 852.8